# Enthalpies of isomers (computed, gas phase, 298.15 K)

## C12H13N5O2S2 (±1.3 kJ/mol)

isomer,ΔH relative to the lowest isomer listed (kJ/mol)
COC(=O)N1CC[C@@H]2c3c(n[nH]c3Sc3cnns3)C[C@H]21,61.1
COC(=O)N1CC[C@@H]2c3c(n[nH]c3Sc3cnns3)C[C@@H]21,0.0

## C14H20O (±3 kJ/mol)

isomer,ΔH relative to the lowest isomer listed (kJ/mol)
CCc1cc(C(C)=O)cc(C(C)(C)C)c1,0.0
CC(C)[C@@H]1CO[C@@H](Cc2ccccc2)C1,50.1
CC(C)(C)[C@@H](O)/C=C/Cc1ccccc1,80.1
COC/C=C/c1cccc(C(C)(C)C)c1,126.3
CC(C)(C)C/C=C/c1cccc(CO)c1,78.3

## C15H19N5OS (±1.3 kJ/mol)

isomer,ΔH relative to the lowest isomer listed (kJ/mol)
C[C@@H](Nc1ncc2cscc2n1)[C@@H]1C[C@@H]2CCN[C@@H]2N1C=O,1.1
C[C@@H](Nc1ncc2cscc2n1)[C@@H]1C[C@H]2CCN[C@H]2N1C=O,0.0
C[C@@H](Nc1ncc2cscc2n1)[C@@H]1C[C@H]2CCN[C@@H]2N1C=O,64.8
C[C@@H](Nc1ncc2cscc2n1)[C@@H]1C[C@@H]2CCN[C@H]2N1C=O,60.4

## C6H15NOSi (±0.8 kJ/mol)

isomer,ΔH relative to the lowest isomer listed (kJ/mol)
CC(C)(C)/C(C[SiH3])=N/O,0.0
CC(C)(C)/C(C[SiH3])=N\O,17.9

## C10H20O2 (±2 kJ/mol)

isomer,ΔH relative to the lowest isomer listed (kJ/mol)
COC(=O)CC[C@@H](C)C(C)(C)C,35.2
C=C(C)C[C@@H](O)[C@H](O)C(C)(C)C,107.4
COC(=O)[C@@H](C)CCC(C)(C)C,22.8
CO[C@@](O)(CC1CC1)C(C)(C)C,174.5
CC(=O)OC(C)(C)CC(C)(C)C,11.0
CC(=O)OCC[C@@H](C)C(C)(C)C,20.9
CC(C)CC(=O)[C@@H](O)C(C)(C)C,50.1
CC(=O)O[C@@H](C)CCC(C)(C)C,0.0
CC(C)[C@@H](O)C(=O)CC(C)(C)C,44.8
C=CC[C@@H](O)[C@H](O)CC(C)(C)C,121.4
CO[C@@](O)(CC(C)C)C1CCC1,164.0
C=CC[C@@](O)(CC(C)(C)C)OC,145.7

## C5H8F2O2S2 (±2 kJ/mol)

isomer,ΔH relative to the lowest isomer listed (kJ/mol)
CC(=O)OCSSCC(F)F,0.0
C[S@@](=O)CC(=S)OCC(F)F,158.2

## C16H28F2N4O2 (±1.4 kJ/mol)

isomer,ΔH relative to the lowest isomer listed (kJ/mol)
CC(=O)N[C@@H]1NCC[C@@H]1C(F)(F)[C@@H](O)[C@@H]1C[C@@H]2CCNC[C@@H]2CN1,46.4
CC(=O)N[C@@H]1NCC[C@@H]1C(F)(F)[C@@H](O)[C@@H]1C[C@@H]2CCNC[C@H]2CN1,15.0
CC(=O)N[C@@H]1NCC[C@@H]1C(F)(F)[C@H](O)[C@H]1C[C@H]2CCNC[C@@H]2CN1,0.0
CC(=O)N[C@@H]1NCC[C@@H]1C(F)(F)[C@H](O)[C@H]1C[C@@H]2CCNC[C@@H]2CN1,53.8

## C10H16N2O (±1 kJ/mol)

isomer,ΔH relative to the lowest isomer listed (kJ/mol)
C#C[C@@H]1C[C@@H](NN)[C@H](C(=O)CC)C1,0.0
C#C[C@@H]1C[C@H](NN)[C@@H](C(=O)CC)C1,1.4
C#C[C@H]1C[C@H](C(=O)CC)[C@H](NN)C1,4.0
C#C[C@@H]1C[C@H](C(=O)CC)[C@H](NN)C1,2.2